Calculated bond lengths and angles (isolated molecules, atoms numbered as in the SMILES, hydrogens last)

**O=C(/C=C/C[N+](=O)[O-])CF**

{"bond": "O1=C2", "length_angstrom": 1.212}
{"bond": "C2-C3", "length_angstrom": 1.485}
{"bond": "C3=C4", "length_angstrom": 1.335}
{"bond": "C4-C5", "length_angstrom": 1.489}
{"bond": "C5-N6", "length_angstrom": 1.503}
{"bond": "N6=O7", "length_angstrom": 1.219}
{"bond": "N6-O8", "length_angstrom": 1.220}
{"bond": "C2-C9", "length_angstrom": 1.516}
{"bond": "C9-F10", "length_angstrom": 1.381}

{"angle": "O1-C2-C3", "value_degrees": 123.2}
{"angle": "O1-C2-C9", "value_degrees": 118.3}
{"angle": "C3-C2-C9", "value_degrees": 118.5}
{"angle": "C2-C3-C4", "value_degrees": 119.8}
{"angle": "C3-C4-C5", "value_degrees": 122.4}
{"angle": "C4-C5-N6", "value_degrees": 110.0}
{"angle": "C5-N6-O7", "value_degrees": 117.4}
{"angle": "C5-N6-O8", "value_degrees": 116.7}
{"angle": "O7-N6-O8", "value_degrees": 125.9}
{"angle": "C2-C9-F10", "value_degrees": 112.1}

**O=C(/C=C\C[N+](=O)[O-])CS**

{"bond": "O1=C2", "length_angstrom": 1.218}
{"bond": "C2-C3", "length_angstrom": 1.478}
{"bond": "C3=C4", "length_angstrom": 1.339}
{"bond": "C4-C5", "length_angstrom": 1.492}
{"bond": "C5-N6", "length_angstrom": 1.502}
{"bond": "N6=O7", "length_angstrom": 1.219}
{"bond": "N6-O8", "length_angstrom": 1.221}
{"bond": "C2-C9", "length_angstrom": 1.509}
{"bond": "C9-S10", "length_angstrom": 1.815}

{"angle": "O1-C2-C3", "value_degrees": 122.3}
{"angle": "O1-C2-C9", "value_degrees": 120.6}
{"angle": "C3-C2-C9", "value_degrees": 117.0}
{"angle": "C2-C3-C4", "value_degrees": 123.2}
{"angle": "C3-C4-C5", "value_degrees": 124.7}
{"angle": "C4-C5-N6", "value_degrees": 111.6}
{"angle": "C5-N6-O7", "value_degrees": 116.1}
{"angle": "C5-N6-O8", "value_degrees": 118.5}
{"angle": "O7-N6-O8", "value_degrees": 125.3}
{"angle": "C2-C9-S10", "value_degrees": 109.7}

**O=C(/C=C\Cc1ccccc1)Cc1ccccc1**

{"bond": "O1=C2", "length_angstrom": 1.215}
{"bond": "C2-C3", "length_angstrom": 1.484}
{"bond": "C3=C4", "length_angstrom": 1.339}
{"bond": "C4-C5", "length_angstrom": 1.498}
{"bond": "C5-C6", "length_angstrom": 1.512}
{"bond": "C6:C7", "length_angstrom": 1.397}
{"bond": "C7:C8", "length_angstrom": 1.389}
{"bond": "C8:C9", "length_angstrom": 1.392}
{"bond": "C9:C10", "length_angstrom": 1.390}
{"bond": "C10:C11", "length_angstrom": 1.392}
{"bond": "C2-C12", "length_angstrom": 1.521}
{"bond": "C12-C13", "length_angstrom": 1.510}
{"bond": "C13:C14", "length_angstrom": 1.396}
{"bond": "C14:C15", "length_angstrom": 1.390}
{"bond": "C15:C16", "length_angstrom": 1.392}
{"bond": "C16:C17", "length_angstrom": 1.390}
{"bond": "C17:C18", "length_angstrom": 1.392}
{"bond": "C11:C6", "length_angstrom": 1.393}
{"bond": "C18:C13", "length_angstrom": 1.393}

{"angle": "O1-C2-C3", "value_degrees": 123.4}
{"angle": "O1-C2-C12", "value_degrees": 121.0}
{"angle": "C3-C2-C12", "value_degrees": 115.5}
{"angle": "C2-C3-C4", "value_degrees": 124.7}
{"angle": "C3-C4-C5", "value_degrees": 126.9}
{"angle": "C4-C5-C6", "value_degrees": 110.6}
{"angle": "C5-C6-C7", "value_degrees": 119.9}
{"angle": "C5-C6-C11", "value_degrees": 121.3}
{"angle": "C7-C6-C11", "value_degrees": 118.8}
{"angle": "C6-C7-C8", "value_degrees": 120.6}
{"angle": "C7-C8-C9", "value_degrees": 120.2}
{"angle": "C8-C9-C10", "value_degrees": 119.6}
{"angle": "C9-C10-C11", "value_degrees": 120.1}
{"angle": "C10-C11-C6", "value_degrees": 120.8}

**O=C(O)CC(=O)/C=C/CBr**

{"bond": "O1=C2", "length_angstrom": 1.200}
{"bond": "C2-O3", "length_angstrom": 1.329}
{"bond": "C2-C4", "length_angstrom": 1.528}
{"bond": "C4-C5", "length_angstrom": 1.511}
{"bond": "C5=O6", "length_angstrom": 1.223}
{"bond": "C5-C7", "length_angstrom": 1.473}
{"bond": "C7=C8", "length_angstrom": 1.338}
{"bond": "C8-C9", "length_angstrom": 1.483}
{"bond": "C9-Br10", "length_angstrom": 1.951}

{"angle": "O1-C2-O3", "value_degrees": 122.4}
{"angle": "O1-C2-C4", "value_degrees": 119.5}
{"angle": "O3-C2-C4", "value_degrees": 118.0}
{"angle": "C2-C4-C5", "value_degrees": 119.4}
{"angle": "C4-C5-O6", "value_degrees": 122.3}
{"angle": "C4-C5-C7", "value_degrees": 118.9}
{"angle": "O6-C5-C7", "value_degrees": 118.8}
{"angle": "C5-C7-C8", "value_degrees": 124.4}
{"angle": "C7-C8-C9", "value_degrees": 122.8}
{"angle": "C8-C9-Br10", "value_degrees": 109.2}